Acidities (calculated, gas phase, 298.15 K, from a machine-learned potential, ±0.5 kcal/mol)

**CS(=O)(=O)C1OC1C#N**

ion formed: atom; deprotonation enthalpy (kcal/mol)
- [CH2-]S(=O)(=O)C1OC1C#N: C; 349.3
- CS(=O)(=O)[C-]1OC1C#N: C; 350.5
- CS(=O)(=O)C1O[C-]1C#N: C; 352.5

**NCc1ncccc1CO**

- NCc1ncccc1C[O-]: O; 362.8

**CP(C)C1CNC(C(=O)O)C1**

- CP(C)C1CNC(C(=O)[O-])C1: O; 338.3
- CP(C)C1CN[C-](C(=O)O)C1: C; 367.4

**CSC1CC(c2ccccc2)CCC1=O**

- CS[C-]1CC(c2ccccc2)CCC1=O: C; 355.2
- CSC1CC(c2ccccc2)C[CH-]C1=O: C; 361.3

**Oc1cccc(NCF)c1**

- [O-]c1cccc(NCF)c1: O; 347.0
- Oc1cccc([N-]CF)c1: N; 355.3